Enthalpies of homolysis, calculated (gas phase, 298.15 K, ±0.5 kcal/mol)

C=CN1CCC(C#N)CC1:

bond: radicals formed, enthalpy of homolysis (kcal/mol)
C-N: [CH]=C + N#CC1CC[N]CC1, 97.1
C-C: C=CN1CC[CH]CC1 + [C]#N, 120.2
C-H: [CH]=CN1CCC(C#N)CC1 + [H], 113.6
C-H: C=[C]N1CCC(C#N)CC1 + [H], 107.3
C-H: C=CN1[CH]CC(C#N)CC1 + [H], 91.1
C-H: C=CN1C[CH]C(C#N)CC1 + [H], 101.5
C-H: C=CN1CC[C](C#N)CC1 + [H], 90.9

COC1CC(C(F)(F)F)C(=O)O1:

C-O: [CH3] + [O]C1CC(C(F)(F)F)C(=O)O1, 87.1
C-O: C[O] + O=C1O[CH]CC1C(F)(F)F, 93.0
C-C: COC1C[CH]C(=O)O1 + F[C](F)F, 91.8
C-F: COC1CC([C](F)F)C(=O)O1 + [F], 126.5
C-H: [CH2]OC1CC(C(F)(F)F)C(=O)O1 + [H], 98.5
C-H: CO[C]1CC(C(F)(F)F)C(=O)O1 + [H], 98.9
C-H: COC1[CH]C(C(F)(F)F)C(=O)O1 + [H], 102.3
C-H: COC1C[C](C(F)(F)F)C(=O)O1 + [H], 97.9

CC(=O)NC(N)C(=O)NCC(F)(F)F:

C-C: [CH3] + NC(N[C]=O)C(=O)NCC(F)(F)F, 89.6
C-N: C[C]=O + [NH]C(N)C(=O)NCC(F)(F)F, 98.2
C-N: CC([NH])=O + N[CH]C(=O)NCC(F)(F)F, 89.0
C-N: CC(=O)N[CH]C(=O)NCC(F)(F)F + [NH2], 77.6
C-C: CC(=O)N[CH]N + O=[C]NCC(F)(F)F, 87.5
C-N: CC(=O)NC(N)[C]=O + [NH]CC(F)(F)F, 104.4
C-N: CC(=O)NC(N)C([NH])=O + [CH2]C(F)(F)F, 101.2
C-C: [CH2]NC(=O)C(N)NC(C)=O + F[C](F)F, 92.0
C-F: CC(=O)NC(N)C(=O)NC[C](F)F + [F], 127.9
C-H: [CH2]C(=O)NC(N)C(=O)NCC(F)(F)F + [H], 98.3
N-H: CC(=O)[N]C(N)C(=O)NCC(F)(F)F + [H], 110.1
C-H: CC(=O)N[C](N)C(=O)NCC(F)(F)F + [H], 82.4
N-H: CC(=O)NC([NH])C(=O)NCC(F)(F)F + [H], 103.1
N-H: CC(=O)NC(N)C(=O)[N]CC(F)(F)F + [H], 113.3
C-H: CC(=O)NC(N)C(=O)N[CH]C(F)(F)F + [H], 94.8

CC(C)C(O)C=CCl:

C-C: [CH3] + C[CH]C(O)C=CCl, 89.3
C-C: C[CH]C + O[CH]C=CCl, 69.9
C-O: CC(C)[CH]C=CCl + [OH], 80.9
C-C: CC(C)[CH]O + [CH]=CCl, 98.9
C-Cl: [CH]=CC(O)C(C)C + [Cl], 95.0
C-H: [CH2]C(C)C(O)C=CCl + [H], 101.9
C-H: C[C](C)C(O)C=CCl + [H], 97.6
C-H: CC(C)[C](O)C=CCl + [H], 81.9
O-H: CC(C)C([O])C=CCl + [H], 106.5
C-H: CC(C)C(O)[C]=CCl + [H], 109.6
C-H: CC(C)C(O)C=[C]Cl + [H], 108.5

C=CCCPS:

C-C: [CH]=C + [CH2]CPS, 98.7
C-C: [CH2]C=C + [CH2]PS, 70.7
C-P: [CH2]CC=C + [PH]S, 67.7
P-S: C=CCC[PH] + [SH], 70.1
C-H: [CH]=CCCPS + [H], 111.3
C-H: C=[C]CCPS + [H], 107.8
C-H: C=C[CH]CPS + [H], 84.5
C-H: C=CC[CH]PS + [H], 96.6
P-H: C=CCC[P]S + [H], 76.6
S-H: C=CCCP[S] + [H], 75.8

CC1(N)OCCO1:

C-C: [CH3] + N[C]1OCCO1, 88.9
C-N: C[C]1OCCO1 + [NH2], 89.4
C-H: [CH2]C1(N)OCCO1 + [H], 104.0
N-H: CC1([NH])OCCO1 + [H], 103.5
C-H: CC1(N)O[CH]CO1 + [H], 95.3

NCCCC(Cl)C1CO1:

C-N: [NH2] + [CH2]CCC(Cl)C1CO1, 85.7
C-C: [CH2]N + [CH2]CC(Cl)C1CO1, 82.8
C-C: [CH2]CN + [CH2]C(Cl)C1CO1, 90.7
C-C: [CH2]CCN + Cl[CH]C1CO1, 88.3
C-Cl: NCCC[CH]C1CO1 + [Cl], 83.6
C-C: NCCC[CH]Cl + [CH]1CO1, 94.8
N-H: [NH]CCCC(Cl)C1CO1 + [H], 100.1
C-H: N[CH]CCC(Cl)C1CO1 + [H], 92.6
C-H: NC[CH]CC(Cl)C1CO1 + [H], 99.0
C-H: NCC[CH]C(Cl)C1CO1 + [H], 97.7
C-H: NCCC[C](Cl)C1CO1 + [H], 94.8
C-H: NCCCC(Cl)[C]1CO1 + [H], 104.6
C-H: NCCCC(Cl)C1[CH]O1 + [H], 104.6

N#Cc1ccc(COP(=O)(O)OP(=O)(O)O)cc1:

C-C: [C]#N + O=P(O)(O)OP(=O)(O)OCc1cc[c]cc1, 133.4
C-C: N#Cc1cc[c]cc1 + [CH2]OP(=O)(O)OP(=O)(O)O, 107.1
C-O: [CH2]c1ccc(C#N)cc1 + [O]P(=O)(O)OP(=O)(O)O, 84.4
O-P: N#Cc1ccc(C[O])cc1 + O=[P](O)OP(=O)(O)O, 117.6
O-P: N#Cc1ccc(CO[P](=O)OP(=O)(O)O)cc1 + [OH], 127.1
O-P: N#Cc1ccc(CO[P](=O)O)cc1 + [O]P(=O)(O)O, 124.3
O-P: N#Cc1ccc(COP([O])(=O)O)cc1 + O=[P](O)O, 124.5
O-P: N#Cc1ccc(COP(=O)(O)O[P](=O)O)cc1 + [OH], 128.6
C-H: N#Cc1[c]cc(COP(=O)(O)OP(=O)(O)O)cc1 + [H], 114.8
C-H: N#Cc1c[c]c(COP(=O)(O)OP(=O)(O)O)cc1 + [H], 113.9
C-H: N#Cc1ccc([CH]OP(=O)(O)OP(=O)(O)O)cc1 + [H], 93.7
O-H: N#Cc1ccc(COP([O])(=O)OP(=O)(O)O)cc1 + [H], 121.0
O-H: N#Cc1ccc(COP(=O)(O)OP([O])(=O)O)cc1 + [H], 118.7